# Computed bond dissociation enthalpies of CS(=O)(=O)C=CO (isolated molecules, 298.15 K, ±0.4 kcal/mol)

{"bond": "C-S", "radicals_formed": "methyl radical, [CH3] + O=[S](=O)C=CO", "bond_dissociation_enthalpy_kcal_per_mol": 72.6}
{"bond": "C-S", "radicals_formed": "C[S](=O)=O + [CH]=CO", "bond_dissociation_enthalpy_kcal_per_mol": 88.6}
{"bond": "O-H", "radicals_formed": "CS(=O)(=O)C=C[O] + hydrogen atom, [H]", "bond_dissociation_enthalpy_kcal_per_mol": 95.8}
{"bond": "C-H", "radicals_formed": "[CH2]S(=O)(=O)C=CO + hydrogen atom, [H]", "bond_dissociation_enthalpy_kcal_per_mol": 103.8}
{"bond": "C-H", "radicals_formed": "CS(=O)(=O)C=[C]O + hydrogen atom, [H]", "bond_dissociation_enthalpy_kcal_per_mol": 108.9}
{"bond": "C-H", "radicals_formed": "CS(=O)(=O)[C]=CO + hydrogen atom, [H]", "bond_dissociation_enthalpy_kcal_per_mol": 115.5}
{"bond": "C-O", "radicals_formed": "[CH]=CS(C)(=O)=O + hydroxyl radical, [OH]", "bond_dissociation_enthalpy_kcal_per_mol": 116.2}